Geometry (computed, gas phase, Å, at the energy minimum):

**COC(=O)CC(O)(O)C(N)=O, C5H9NO5**

Rotational constants (GHz): 2.467, 0.613, 0.578

20
C5H9NO5
C -1.177 -1.052 -3.238
O -0.263 -1.096 -2.131
C -0.364 -0.071 -1.289
O -1.155 0.835 -1.434
C 0.626 -0.152 -0.160
C -0.054 0.242 1.160
O -0.504 1.560 1.122
O -1.100 -0.648 1.411
C 0.963 0.127 2.304
N 1.711 1.226 2.512
O 1.073 -0.924 2.909
H -1.021 -0.147 -3.818
H -0.956 -1.933 -3.828
H -2.201 -1.075 -2.875
H 1.022 -1.161 -0.082
H 1.445 0.536 -0.376
H -0.983 1.661 0.286
H -0.773 -1.254 2.092
H 2.331 1.231 3.302
H 1.379 2.096 2.134

**COC(=O)CC(O)(O)CC(C)=O, C7H12O5**

Rotational constants (GHz): 2.705, 0.429, 0.420

24
C7H12O5
C -2.674 2.828 2.006
O -2.448 1.545 1.404
C -1.416 1.503 0.562
O -0.729 2.465 0.303
C -1.224 0.135 -0.039
C 0.255 -0.245 -0.027
O 1.012 0.625 -0.829
O 0.645 -0.194 1.316
C 0.480 -1.635 -0.621
C 1.968 -1.934 -0.650
C 2.593 -2.203 -1.984
O 2.615 -1.924 0.379
H -3.546 2.700 2.636
H -2.855 3.577 1.240
H -1.810 3.118 2.596
H -1.574 0.168 -1.070
H -1.806 -0.595 0.517
H 0.781 1.524 -0.551
H 1.502 -0.640 1.381
H 0.057 -1.675 -1.623
H -0.013 -2.374 0.011
H 2.468 -1.312 -2.602
H 2.072 -3.021 -2.484
H 3.646 -2.438 -1.870

**COC(=O)CC(O)(O)CCO, C6H12O5**

Rotational constants (GHz): 2.384, 0.550, 0.542

23
C6H12O5
C 3.439 -0.329 -1.967
O 2.155 0.266 -1.730
C 1.543 -0.152 -0.625
O 2.022 -0.970 0.130
C 0.220 0.533 -0.409
C -0.827 -0.438 0.132
O -0.411 -1.023 1.341
O -0.950 -1.419 -0.876
C -2.169 0.234 0.389
C -2.181 1.242 1.530
O -2.084 0.638 2.802
H 3.335 -1.404 -2.083
H 3.801 0.124 -2.882
H 4.109 -0.119 -1.138
H -0.122 0.969 -1.344
H 0.381 1.335 0.312
H 0.515 -1.288 1.215
H -1.512 -2.115 -0.523
H -2.893 -0.551 0.617
H -2.482 0.716 -0.538
H -1.387 1.985 1.390
H -3.126 1.781 1.517
H -1.375 -0.012 2.741

**COC(=O)CC(O)(O)N(C)C, C6H13NO4**

Rotational constants (GHz): 2.236, 0.629, 0.589

24
C6H13NO4
C 1.602 3.609 0.757
O 0.687 2.512 0.897
C 0.699 1.647 -0.117
O 1.418 1.773 -1.084
C -0.292 0.533 0.070
C 0.303 -0.824 -0.338
O 0.725 -0.815 -1.663
O 1.382 -1.018 0.539
N -0.610 -1.941 -0.219
C -1.680 -1.953 -1.204
C -1.146 -2.122 1.120
H 1.392 4.158 -0.157
H 1.441 4.231 1.628
H 2.623 3.240 0.728
H -1.152 0.742 -0.567
H -0.616 0.508 1.106
H 1.185 0.028 -1.796
H 1.793 -1.842 0.260
H -1.269 -1.844 -2.200
H -2.196 -2.909 -1.136
H -2.423 -1.160 -1.031
H -0.348 -2.060 1.853
H -1.920 -1.384 1.373
H -1.599 -3.109 1.180

**COC(=O)CC(O)(O)c1cccs1, C8H10O4S**

Rotational constants (GHz): 1.824, 0.357, 0.341

23
C8H10O4S
C -2.890 -2.409 2.052
O -1.654 -2.083 1.397
C -1.699 -0.989 0.639
O -2.697 -0.316 0.506
C -0.388 -0.720 -0.049
C -0.084 0.780 -0.114
O 0.034 1.180 1.234
O -1.089 1.487 -0.776
C 1.198 1.034 -0.859
C 2.471 0.981 -0.360
C 3.456 1.205 -1.360
C 2.903 1.412 -2.592
S 1.194 1.352 -2.545
H -3.178 -1.605 2.723
H -2.693 -3.320 2.602
H -3.675 -2.561 1.316
H -0.452 -1.107 -1.066
H 0.416 -1.235 0.468
H 0.146 2.135 1.229
H -1.932 1.149 -0.435
H 2.681 0.792 0.681
H 4.518 1.218 -1.172
H 3.410 1.619 -3.519

**COC(C)(O)O, C3H8O3**

Rotational constants (GHz): 4.877, 3.015, 2.908

14
C3H8O3
C -1.682 0.025 -0.492
O -0.429 0.614 -0.794
C 0.596 0.347 0.135
C 0.860 -1.129 0.328
O 0.306 0.884 1.382
O 1.711 1.002 -0.390
H -1.950 0.196 0.550
H -1.676 -1.046 -0.698
H -2.411 0.507 -1.136
H 1.002 -1.601 -0.641
H 0.038 -1.607 0.855
H 1.764 -1.238 0.919
H 0.375 1.839 1.285
H 1.496 1.206 -1.304